Bond lengths and angles (computed, gas phase, atoms numbered as in the SMILES, hydrogens last)

C[S@](=O)[C@H]1CC[C@@H](C2CCC2)C1=O:

| bond | length (Å) |
| --- | --- |
| C1-S2 | 1.791 |
| S2=O3 | 1.481 |
| S2-C4 | 1.839 |
| C4-C5 | 1.525 |
| C5-C6 | 1.533 |
| C6-C7 | 1.530 |
| C7-C8 | 1.511 |
| C8-C9 | 1.546 |
| C9-C10 | 1.545 |
| C10-C11 | 1.544 |
| C7-C12 | 1.522 |
| C12=O13 | 1.209 |
| C12-C4 | 1.526 |
| C11-C8 | 1.545 |
| C1-H14 | 1.089 |
| C1-H15 | 1.089 |
| C1-H16 | 1.087 |
| C4-H17 | 1.089 |
| C5-H18 | 1.091 |
| C5-H19 | 1.088 |
| C6-H20 | 1.088 |
| C6-H21 | 1.093 |
| C7-H22 | 1.099 |
| C8-H23 | 1.094 |
| C9-H24 | 1.088 |
| C9-H25 | 1.091 |
| C10-H26 | 1.089 |
| C10-H27 | 1.087 |
| C11-H28 | 1.086 |
| C11-H29 | 1.091 |

| angle | value (degrees) |
| --- | --- |
| C1-S2-O3 | 107.4 |
| C1-S2-C4 | 95.7 |
| O3-S2-C4 | 106.4 |
| S2-C4-C5 | 108.7 |
| S2-C4-C12 | 108.0 |
| C5-C4-C12 | 104.7 |
| C4-C5-C6 | 103.8 |
| C5-C6-C7 | 104.3 |
| C6-C7-C8 | 116.0 |
| C6-C7-C12 | 103.6 |
| C8-C7-C12 | 113.5 |
| C7-C8-C9 | 118.2 |
| C7-C8-C11 | 119.7 |
| C9-C8-C11 | 88.1 |

C[S@](=O)[C@@H]1CC[C@H](C2CCC2)C1=O:

| bond | length (Å) |
| --- | --- |
| C1-S2 | 1.792 |
| S2=O3 | 1.485 |
| S2-C4 | 1.828 |
| C4-C5 | 1.529 |
| C5-C6 | 1.537 |
| C6-C7 | 1.531 |
| C7-C8 | 1.514 |
| C8-C9 | 1.544 |
| C9-C10 | 1.544 |
| C10-C11 | 1.545 |
| C7-C12 | 1.520 |
| C12=O13 | 1.208 |
| C12-C4 | 1.528 |
| C11-C8 | 1.546 |
| C1-H14 | 1.087 |
| C1-H15 | 1.089 |
| C1-H16 | 1.087 |
| C4-H17 | 1.090 |
| C5-H18 | 1.090 |
| C5-H19 | 1.091 |
| C6-H20 | 1.088 |
| C6-H21 | 1.089 |
| C7-H22 | 1.098 |
| C8-H23 | 1.092 |
| C9-H24 | 1.086 |
| C9-H25 | 1.091 |
| C10-H26 | 1.089 |
| C10-H27 | 1.087 |
| C11-H28 | 1.092 |
| C11-H29 | 1.088 |

| angle | value (degrees) |
| --- | --- |
| C1-S2-O3 | 106.8 |
| C1-S2-C4 | 98.0 |
| O3-S2-C4 | 107.3 |
| S2-C4-C5 | 109.4 |
| S2-C4-C12 | 110.0 |
| C5-C4-C12 | 104.2 |
| C4-C5-C6 | 104.4 |
| C5-C6-C7 | 105.1 |
| C6-C7-C8 | 114.6 |
| C6-C7-C12 | 104.7 |
| C8-C7-C12 | 112.4 |
| C7-C8-C9 | 119.8 |
| C7-C8-C11 | 118.0 |
| C9-C8-C11 | 88.2 |